Conformers (calculated, gas phase, atoms numbered as in the SMILES, hydrogens last, machine-learned potential, ±0.1 kcal/mol)

CC(C)c1ccsc1:

conformer	shape	energy above the lowest (kcal/mol)
1	C1-C2-C4-C5 62°	0.00
2	C1-C2-C4-C5 -119°	0.72

CC(C)c1cscc1Cc1ccccc1:

conformer	shape	energy above the lowest (kcal/mol)
1	C1-C2-C4-C5 -43°; C7-C8-C9-C10 -113°; C8-C9-C10-C11 -128°	0.00
2	C1-C2-C4-C5 -99°; C7-C8-C9-C10 -111°; C8-C9-C10-C11 38°	0.15
3	C1-C2-C4-C5 -97°; C7-C8-C9-C10 11°; C8-C9-C10-C11 -94°	0.76
4	C1-C2-C4-C5 100°; C7-C8-C9-C10 12°; C8-C9-C10-C11 84°	0.79

CC(C)c1cscc1N:

conformer	shape	energy above the lowest (kcal/mol)
1	C1-C2-C4-C5 -101°; C7-C8-N9-H19 142°	0.00
2	C1-C2-C4-C5 114°; C7-C8-N9-H19 -16°	1.29

CC(C)c1cscc1N(C)C:

conformer	shape	energy above the lowest (kcal/mol)
1	C1-C2-C4-C5 69°; C7-C8-N9-C10 16°	0.00
2	C1-C2-C4-C5 -117°; C7-C8-N9-C10 -62°	1.84

CC(C)c1cscc1S:

conformer	shape	energy above the lowest (kcal/mol)
1	C1-C2-C4-C5 -27°; C7-C8-S9-H19 -119°	0.00
2	C1-C2-C4-C5 -63°; C7-C8-S9-H19 -2°	1.35
3	C1-C2-C4-C5 116°; C7-C8-S9-H19 102°	1.62

CCc1cscc1C(C)(C)C:

conformer	shape	energy above the lowest (kcal/mol)
1	C1-C2-C3-C4 -15°; C6-C7-C8-C9 -128°	0.00
2	C1-C2-C3-C4 -79°; C6-C7-C8-C9 6°	0.05
3	C1-C2-C3-C4 -104°; C6-C7-C8-C9 -151°	2.01